Proton affinities of FC(F)CC=S, computed (gas phase, 298.15 K, from a machine-learned potential, ±0.4 kcal/mol)

| ion formed | atom | proton affinity (kcal/mol) |
| --- | --- | --- |
| FC(F)CC=[SH+] | S | 188.9 |